## Tautomeric equilibria (computed, isolated molecules, 298.15 K, machine-learned potential, ±0.4 kcal/mol)

{"tautomer_a": "CC(=O)OOCS", "tautomer_b": "C=C(O)OOCS", "delta_h_a_to_b_kcal_per_mol": 24.3, "delta_g_a_to_b_kcal_per_mol": 24.4}
{"tautomer_a": "OB(O)c1nc[nH]n1", "tautomer_b": "OB(O)c1ncn[nH]1", "delta_h_a_to_b_kcal_per_mol": -10.1, "delta_g_a_to_b_kcal_per_mol": -9.9}
{"tautomer_a": "OB(O)c1nc[nH]n1", "tautomer_b": "OB(O)c1nnc[nH]1", "delta_h_a_to_b_kcal_per_mol": -5.4, "delta_g_a_to_b_kcal_per_mol": -5.2}
{"tautomer_a": "CCc1cccnc1O", "tautomer_b": "CCc1ccc[nH]c1=O", "delta_h_a_to_b_kcal_per_mol": -0.4, "delta_g_a_to_b_kcal_per_mol": -0.5}
{"tautomer_a": "C=CCOC(=O)C(N)N", "tautomer_b": "C=CCOC(O)=C(N)N", "delta_h_a_to_b_kcal_per_mol": 22.7, "delta_g_a_to_b_kcal_per_mol": 23.0}
{"tautomer_a": "C=CCOC(=O)C(N)N", "tautomer_b": "C=CCOC(O)C(=N)N", "delta_h_a_to_b_kcal_per_mol": 7.8, "delta_g_a_to_b_kcal_per_mol": 8.5}